Bonds broken and formed (calculated, gas phase, 298.15 K, bond dissociation enthalpies in kcal/mol, ±0.4 kcal/mol)

CCC1C=N1 + BrBr → BrC1C=N1 + CCBr; broken C-C in CCC1C=N1 93.5, Br-Br in BrBr 46.0; formed C-Br in BrC1C=N1 73.6, C-Br in CCBr 70.9; ΔH 139.5 - 144.5 = -5.0 kcal/mol